## Computed conformers (isolated molecules, atoms numbered as in the SMILES, hydrogens last, ±0.4 kJ/mol)

### CN(C)[C@](CCOC(=O)[C@@H]1OOC[C@H]1O)(B(O)O)c1ccn[nH]1

conformer	shape	ΔE (kJ/mol)
1	C1-N2-C4-C5 -52°; N2-C4-C5-C6 -59°; C4-C5-C6-O7 -51°; C5-C6-O7-C8 -88°; C6-O7-C8-O9 -8°; hydrogen bond O18-H···O12 2.01 Å	0.00
2	C1-N2-C4-C5 -50°; N2-C4-C5-C6 -65°; C4-C5-C6-O7 88°; C5-C6-O7-C8 -172°; C6-O7-C8-O9 -2°	22.63
3	C1-N2-C4-C5 81°; N2-C4-C5-C6 -56°; C4-C5-C6-O7 -53°; C5-C6-O7-C8 170°; C6-O7-C8-O9 1°	23.93
4	C1-N2-C4-C5 172°; N2-C4-C5-C6 166°; C4-C5-C6-O7 152°; C5-C6-O7-C8 -80°; C6-O7-C8-O9 -1°	25.76
5	C1-N2-C4-C5 -50°; N2-C4-C5-C6 -65°; C4-C5-C6-O7 89°; C5-C6-O7-C8 -179°; C6-O7-C8-O9 -1°	32.08

### CN(C)[C@](CCOC(=O)[C@@H]1OOC[C@@H]1O)(B(O)O)c1ccn[nH]1

conformer	shape	ΔE (kJ/mol)
1	C1-N2-C4-C5 57°; N2-C4-C5-C6 172°; C4-C5-C6-O7 78°; C5-C6-O7-C8 -167°; C6-O7-C8-O9 -1°; hydrogen bond O15-H···O17 2.05 Å	0.00
2	C1-N2-C4-C5 -48°; N2-C4-C5-C6 -64°; C4-C5-C6-O7 -174°; C5-C6-O7-C8 -83°; C6-O7-C8-O9 -1°	8.69
3	C1-N2-C4-C5 -60°; N2-C4-C5-C6 118°; C4-C5-C6-O7 -50°; C5-C6-O7-C8 -171°; C6-O7-C8-O9 9°; hydrogen bond O15-H···N22 1.97 Å	10.41
4	C1-N2-C4-C5 177°; N2-C4-C5-C6 55°; C4-C5-C6-O7 177°; C5-C6-O7-C8 82°; C6-O7-C8-O9 1°; hydrogen bond N23-H···O18 2.11 Å	29.33
5	C1-N2-C4-C5 -58°; N2-C4-C5-C6 -56°; C4-C5-C6-O7 177°; C5-C6-O7-C8 165°; C6-O7-C8-O9 -1°	41.06

### CN(C)[C@](CN)(CCc1cccc(NN)c1)[C@@H]1CCCN1

conformer	shape	ΔE (kJ/mol)
1	C1-N2-C4-C5 162°; N2-C4-C5-N6 -39°; C4-C5-N6-H30 -84°; N2-C4-C7-C8 58°; C4-C7-C8-C9 -161°; hydrogen bond N6-H···N2 2.28 Å	0.00
2	C1-N2-C4-C5 172°; N2-C4-C5-N6 64°; C4-C5-N6-H30 -170°; N2-C4-C7-C8 71°; C4-C7-C8-C9 -180°	0.17
3	C1-N2-C4-C5 -63°; N2-C4-C5-N6 -160°; C4-C5-N6-H30 80°; N2-C4-C7-C8 54°; C4-C7-C8-C9 -178°	1.03
4	C1-N2-C4-C5 -62°; N2-C4-C5-N6 -161°; C4-C5-N6-H30 87°; N2-C4-C7-C8 48°; C4-C7-C8-C9 85°	1.97
5	C1-N2-C4-C5 162°; N2-C4-C5-N6 178°; C4-C5-N6-H30 -33°; N2-C4-C7-C8 64°; C4-C7-C8-C9 -178°; hydrogen bond N6-H···N21 2.11 Å	2.06

### CN(C)[C@](CN)(c1nnon1)n1nnc([Si](C)(C)C)n1

conformer	shape	ΔE (kJ/mol)
1	C1-N2-C4-C5 -177°; N2-C4-C5-N6 -56°; C4-C5-N6-H29 -75°; N2-C4-C7-N8 -173°; N2-C4-N12-N13 -88°	0.00
2	C1-N2-C4-C5 -56°; N2-C4-C5-N6 -169°; C4-C5-N6-H29 -85°; N2-C4-C7-N8 -142°; N2-C4-N12-N13 -111°	2.52
3	C1-N2-C4-C5 -179°; N2-C4-C5-N6 -175°; C4-C5-N6-H29 -65°; N2-C4-C7-N8 -159°; N2-C4-N12-N13 -98°	3.24
4	C1-N2-C4-C5 -66°; N2-C4-C5-N6 -168°; C4-C5-N6-H29 -85°; N2-C4-C7-N8 61°; N2-C4-N12-N13 54°	3.87
5	C1-N2-C4-C5 180°; N2-C4-C5-N6 55°; C4-C5-N6-H29 -44°; N2-C4-C7-N8 -76°; N2-C4-N12-N13 -27°	7.07

### CN(C)[C@H](CO)C1([C@@H](N)O)CCC1

conformer	shape	ΔE (kJ/mol)
1	C1-N2-C4-C5 -165°; N2-C4-C5-O6 -49°; C4-C5-O6-H23 -63°; N2-C4-C7-C8 55°; C4-C7-C8-N9 -53°; hydrogen bond O6-H···O10 1.82 Å; hydrogen bond N9-H···N2 2.08 Å	0.00
2	C1-N2-C4-C5 -168°; N2-C4-C5-O6 -45°; C4-C5-O6-H23 -52°; N2-C4-C7-C8 47°; C4-C7-C8-N9 70°; hydrogen bond O6-H···N9 1.85 Å	6.06
3	C1-N2-C4-C5 17°; N2-C4-C5-O6 70°; C4-C5-O6-H23 -178°; N2-C4-C7-C8 64°; C4-C7-C8-N9 168°; hydrogen bond O10-H···N2 1.94 Å	12.31
4	C1-N2-C4-C5 67°; N2-C4-C5-O6 54°; C4-C5-O6-H23 -36°; N2-C4-C7-C8 -142°; C4-C7-C8-N9 -60°; hydrogen bond O6-H···N2 2.15 Å	20.00
5	C1-N2-C4-C5 -87°; N2-C4-C5-O6 148°; C4-C5-O6-H23 13°; N2-C4-C7-C8 -176°; C4-C7-C8-N9 51°; hydrogen bond O6-H···N9 1.96 Å	20.20

### CN(C)[C@H](CO)[C@@H]1CCNC[C@H]1[N+](=O)[O-]

conformer	shape	ΔE (kJ/mol)
1	C1-N2-C4-C5 -71°; N2-C4-C5-O6 -75°; C4-C5-O6-H25 -87°; N2-C4-C7-C8 -40°; C11-C12-N13-O14 -104°; C4 on C7 equatorial; N13 on C12 equatorial; hydrogen bond O6-H···O15 2.03 Å	0.00
2	C1-N2-C4-C5 -71°; N2-C4-C5-O6 -76°; C4-C5-O6-H25 -87°; N2-C4-C7-C8 -40°; C11-C12-N13-O14 -104°; C4 on C7 equatorial; N13 on C12 equatorial; hydrogen bond O6-H···O15 2.03 Å	0.77
3	C1-N2-C4-C5 32°; N2-C4-C5-O6 174°; C4-C5-O6-H25 -59°; N2-C4-C7-C8 59°; C11-C12-N13-O14 68°; C4 on C7 equatorial; N13 on C12 equatorial	3.80
4	C1-N2-C4-C5 83°; N2-C4-C5-O6 51°; C4-C5-O6-H25 -41°; N2-C4-C7-C8 -61°; C11-C12-N13-O14 82°; C4 on C7 equatorial; N13 on C12 equatorial; hydrogen bond O6-H···N2 2.09 Å	4.76
5	C1-N2-C4-C5 -70°; N2-C4-C5-O6 145°; C4-C5-O6-H25 -178°; N2-C4-C7-C8 -49°; C11-C12-N13-O14 5°; C4 on C7 axial; N13 on C12 axial	5.78